## Computed deprotonation enthalpies (isolated molecules, 298.15 K, ±2 kJ/mol)

### COC(=O)CC(CC=O)NC(C)=O

ion formed	atom	deprotonation enthalpy (kJ/mol)
COC(=O)CC([CH-]C=O)NC(C)=O	C	1446
COC(=O)CC(CC=O)[N-]C(C)=O	N	1463
COC(=O)[CH-]C(CC=O)NC(C)=O	C	1477
[CH2-]C(=O)NC(CC=O)CC(=O)OC	C	1545

### N#CCC(C=O)Oc1ccccc1

ion formed	atom	deprotonation enthalpy (kJ/mol)
N#CC[C-](C=O)Oc1ccccc1	C	1436
N#C[CH-]C(C=O)Oc1ccccc1	C	1460

### C#CC1CCCCC1NC(C)=O

ion formed	atom	deprotonation enthalpy (kJ/mol)
C#CC1CCCCC1[N-]C(C)=O	N	1496
[C-]#CC1CCCCC1NC(C)=O	C	1536
C#CC1CCCCC1NC([CH2-])=O	C	1567

### O=C(C=CCCO)CCO

ion formed	atom	deprotonation enthalpy (kJ/mol)
O=C(C=CCCO)[CH-]CO	C	1439
O=C(C=CCCO)CC[O-]	O	1468
O=C(C=CCC[O-])CCO	O	1522

### c1ccc2c3c(ccc2c1)CCCCN3

ion formed	atom	deprotonation enthalpy (kJ/mol)
c1ccc2c3c(ccc2c1)CCCC[N-]3	N	1514

### C#CCC(=O)c1cccc(S)c1

ion formed	atom	deprotonation enthalpy (kJ/mol)
C#CCC(=O)c1cccc([S-])c1	S	1387
C#C[CH-]C(=O)c1cccc(S)c1	C	1434
[C-]#CCC(=O)c1cccc(S)c1	C	1539

### C=CC(C)CCO

ion formed	atom	deprotonation enthalpy (kJ/mol)
C=CC(C)CC[O-]	O	1563